**Conformers, computed (isolated molecules, atoms numbered as in the SMILES, hydrogens last, ±0.4 kJ/mol)**

**C[C@]1(CCO)NCC[C@H](C#C[N+](=O)[O-])[C@@H]1O**

| conformer | shape | ΔE (kJ/mol) |
| --- | --- | --- |
| 1 | C1-C2-C3-C4 -48°; C2-C3-C4-O5 -58°; C3-C4-O5-H24 -75°; C9-C15-O16-H32 -85°; C1 on C2 equatorial; C3 on C2 axial; C10 on C9 equatorial; O16 on C15 axial; hydrogen bond O16-H···N6 2.22 Å | 0.00 |
| 2 | C1-C2-C3-C4 -147°; C2-C3-C4-O5 -50°; C3-C4-O5-H24 68°; C9-C15-O16-H32 -62°; C1 on C2 axial; C3 on C2 equatorial; C10 on C9 axial; O16 on C15 equatorial; hydrogen bond O5-H···N6 2.15 Å | 6.26 |
| 3 | C1-C2-C3-C4 84°; C2-C3-C4-O5 -56°; C3-C4-O5-H24 -173°; C9-C15-O16-H32 -150°; C1 on C2 axial; C3 on C2 equatorial; C10 on C9 axial; O16 on C15 equatorial; hydrogen bond O16-H···O5 1.88 Å | 7.61 |
| 4 | C1-C2-C3-C4 60°; C2-C3-C4-O5 -170°; C3-C4-O5-H24 -173°; C9-C15-O16-H32 -58°; C1 on C2 axial; C3 on C2 equatorial; C10 on C9 axial; O16 on C15 equatorial | 12.64 |
| 5 | C1-C2-C3-C4 177°; C2-C3-C4-O5 61°; C3-C4-O5-H24 -27°; C9-C15-O16-H32 163°; hydrogen bond O5-H···N6 1.92 Å | 12.85 |

**C[C@]1(CCO)SCCC[C@H](CCO)[C@H]([C@H](O)c2scnc2O)S1**

| conformer | shape | ΔE (kJ/mol) |
| --- | --- | --- |
| 1 | C1-C2-C3-C4 57°; C2-C3-C4-O5 -76°; C3-C4-O5-H31 -177°; C9-C10-C11-C12 56°; C10-C11-C12-O13 55° | 0.00 |
| 2 | C1-C2-C3-C4 -50°; C2-C3-C4-O5 -73°; C3-C4-O5-H31 52°; C9-C10-C11-C12 173°; C10-C11-C12-O13 76°; hydrogen bond O16-H···O13 1.68 Å; hydrogen bond O22-H···O16 1.85 Å | 2.37 |
| 3 | C1-C2-C3-C4 -60°; C2-C3-C4-O5 -75°; C3-C4-O5-H31 62°; C9-C10-C11-C12 -179°; C10-C11-C12-O13 76°; hydrogen bond O22-H···O16 1.93 Å | 4.20 |
| 4 | C1-C2-C3-C4 -178°; C2-C3-C4-O5 -177°; C3-C4-O5-H31 -179°; C9-C10-C11-C12 70°; C10-C11-C12-O13 60°; hydrogen bond O22-H···O13 1.82 Å | 8.24 |
| 5 | C1-C2-C3-C4 52°; C2-C3-C4-O5 177°; C3-C4-O5-H31 66°; C9-C10-C11-C12 65°; C10-C11-C12-O13 178° | 12.88 |

**C[C@]1(CCO)SCCC[C@H](CCO)[C@H]([C@@H](O)c2scnc2O)S1**

| conformer | shape | ΔE (kJ/mol) |
| --- | --- | --- |
| 1 | C1-C2-C3-C4 -176°; C2-C3-C4-O5 -173°; C3-C4-O5-H31 70°; C9-C10-C11-C12 98°; C10-C11-C12-O13 68°; hydrogen bond O16-H···O13 1.92 Å | 0.00 |
| 2 | C1-C2-C3-C4 -61°; C2-C3-C4-O5 177°; C3-C4-O5-H31 -63°; C9-C10-C11-C12 57°; C10-C11-C12-O13 171° | 6.08 |
| 3 | C1-C2-C3-C4 67°; C2-C3-C4-O5 164°; C3-C4-O5-H31 -66°; C9-C10-C11-C12 176°; C10-C11-C12-O13 -51°; hydrogen bond O5-H···O13 2.08 Å | 10.47 |
| 4 | C1-C2-C3-C4 -65°; C2-C3-C4-O5 178°; C3-C4-O5-H31 -59°; C9-C10-C11-C12 50°; C10-C11-C12-O13 55° | 10.58 |
| 5 | C1-C2-C3-C4 -65°; C2-C3-C4-O5 179°; C3-C4-O5-H31 -60°; C9-C10-C11-C12 53°; C10-C11-C12-O13 167° | 13.63 |

**C[C@]1(CCO)c2sccc2CC[C@H]1[C@](N)(CO)Oc1ccccc1**

| conformer | shape | ΔE (kJ/mol) |
| --- | --- | --- |
| 1 | C1-C2-C3-C4 -164°; C2-C3-C4-O5 -89°; C3-C4-O5-H32 -171°; C12-C13-C14-N15 -177°; C13-C14-N15-H40 171°; hydrogen bond O17-H···O5 1.89 Å | 0.00 |
| 2 | C1-C2-C3-C4 51°; C2-C3-C4-O5 105°; C3-C4-O5-H32 -56°; C12-C13-C14-N15 44°; C13-C14-N15-H40 -158°; hydrogen bond O5-H···N15 1.82 Å; hydrogen bond N15-H···O17 2.24 Å | 4.10 |
| 3 | C1-C2-C3-C4 -178°; C2-C3-C4-O5 58°; C3-C4-O5-H32 37°; C12-C13-C14-N15 -178°; C13-C14-N15-H40 51° | 6.80 |
| 4 | C1-C2-C3-C4 -175°; C2-C3-C4-O5 -95°; C3-C4-O5-H32 44°; C12-C13-C14-N15 33°; C13-C14-N15-H40 177°; hydrogen bond O5-H···N15 1.86 Å | 7.63 |
| 5 | C1-C2-C3-C4 24°; C2-C3-C4-O5 65°; C3-C4-O5-H32 20°; C12-C13-C14-N15 57°; C13-C14-N15-H40 -157°; hydrogen bond O5-H···N15 1.87 Å; hydrogen bond N15-H···O17 2.23 Å | 10.37 |

**C[C@]1(CCO)c2sccc2CC[C@H]1[C@@](N)(CO)Oc1ccccc1**

| conformer | shape | ΔE (kJ/mol) |
| --- | --- | --- |
| 1 | C1-C2-C3-C4 -166°; C2-C3-C4-O5 -78°; C3-C4-O5-H32 -44°; C12-C13-C14-N15 -71°; C13-C14-N15-H40 -178°; hydrogen bond O5-H···O17 1.88 Å | 0.00 |
| 2 | C1-C2-C3-C4 -77°; C2-C3-C4-O5 65°; C3-C4-O5-H32 -171°; C12-C13-C14-N15 -69°; C13-C14-N15-H40 170° | 1.72 |
| 3 | C1-C2-C3-C4 -159°; C2-C3-C4-O5 -80°; C3-C4-O5-H32 179°; C12-C13-C14-N15 -71°; C13-C14-N15-H40 168° | 5.10 |
| 4 | C1-C2-C3-C4 -164°; C2-C3-C4-O5 159°; C3-C4-O5-H32 -68°; C12-C13-C14-N15 88°; C13-C14-N15-H40 -175° | 14.97 |
| 5 | C1-C2-C3-C4 -72°; C2-C3-C4-O5 63°; C3-C4-O5-H32 59°; C12-C13-C14-N15 58°; C13-C14-N15-H40 -171° | 16.55 |

**C[C@]1(CCc2c(Cl)cnnc2C(N)=O)OCCS1**

| conformer | shape | ΔE (kJ/mol) |
| --- | --- | --- |
| 1 | C1-C2-C3-C4 -68°; C2-C3-C4-C5 177°; C3-C4-C5-C6 -89°; N10-C11-C12-N13 -15°; C11-C12-N13-H27 173° | 0.00 |
| 2 | C1-C2-C3-C4 -59°; C2-C3-C4-C5 -173°; C3-C4-C5-C6 87°; N10-C11-C12-N13 16°; C11-C12-N13-H27 -172° | 1.15 |
| 3 | C1-C2-C3-C4 60°; C2-C3-C4-C5 -179°; C3-C4-C5-C6 -88°; N10-C11-C12-N13 -13°; C11-C12-N13-H27 9° | 2.13 |
| 4 | C1-C2-C3-C4 178°; C2-C3-C4-C5 170°; C3-C4-C5-C6 -89°; N10-C11-C12-N13 -17°; C11-C12-N13-H27 11° | 3.16 |
| 5 | C1-C2-C3-C4 -66°; C2-C3-C4-C5 -76°; C3-C4-C5-C6 -76°; N10-C11-C12-N13 19°; C11-C12-N13-H27 -13° | 5.07 |